Computed enthalpies of isomers (isolated molecules, 298.15 K, ±0.2 kcal/mol)

**C10H13P**

isomer              enthalpy above the lowest of these (kcal/mol)
CP(C)/C=C\c1ccccc1  2.3
CP(C)/C=C/c1ccccc1  0.0

**C9H15NO4**

isomer                       enthalpy above the lowest of these (kcal/mol)
CC(C)(C)/C=N\OC(=O)CCC(=O)O  2.5
CC(C)(C)/C=N/OC(=O)CCC(=O)O  0.0